# Interaction energies of CS(=O)(=O)CO and bromomethane (CBr), H···Br, computed (isolated molecules, molecules kept rigid in the shapes that they have in contact, zero with the same shapes far apart, ±0.004 eV)

distance (Å)	interaction energy (eV)
2.12	-0.123
2.32	-0.273
2.52	-0.306
2.72	-0.288
2.92	-0.251
3.22	-0.193
3.52	-0.145
4.02	-0.089
4.52	-0.057
5.52	-0.027
6.52	-0.014
8.52	-0.006